**Computed isomers (gas phase, 298.15 K, ±1.4 kJ/mol)**

C4H4BrF2N:

isomer	relative enthalpy (kJ/mol)
N#C[C@@H](Br)CC(F)F	9
N#C[C@@H](CBr)C(F)F	8
N#CC[C@@H](Br)C(F)F	0

C8H15NO:

isomer	relative enthalpy (kJ/mol)
CC(C)[C@@H]1CNC[C@@H]1C=O	9
CC(C)[C@@H]1CNC[C@H]1C=O	0

C11H20ClFN6O2SSi:

isomer	relative enthalpy (kJ/mol)
C[Si](C)(C)[C@@]1(S(=O)(=O)Nc2nc[nH]n2)NC[C@@](N)(/C=C\F)[C@@H]1Cl	9
C[Si](C)(C)[C@@]1(S(=O)(=O)Nc2nc[nH]n2)NC[C@@](N)(/C=C/F)[C@H]1Cl	7
C[Si](C)(C)[C@@]1(S(=O)(=O)Nc2nc[nH]n2)NC[C@@](N)(/C=C\F)[C@H]1Cl	6
C[Si](C)(C)[C@@]1(S(=O)(=O)Nc2nc[nH]n2)NC[C@@](N)(/C=C/F)[C@@H]1Cl	0

C12H17F3N4O2S:

isomer	relative enthalpy (kJ/mol)
C=C(c1ncon1)[C@@H](O)[C@@H](C[C@@]1(N)NCCCS1)C(F)(F)F	14
C=C(c1ncon1)[C@@H](O)[C@H](C[C@]1(N)NCCCS1)C(F)(F)F	11
C=C(c1ncon1)[C@@H](O)[C@@H](C[C@]1(N)NCCCS1)C(F)(F)F	5
C=C(c1ncon1)[C@@H](O)[C@H](C[C@@]1(N)NCCCS1)C(F)(F)F	0